# Calculated effects of one substituent (gas phase, 298.15 K, machine-learned potential, ±0.5 kcal/mol)

## Bond dissociation enthalpy

substituent: molecule, product, bond dissociation enthalpy (kcal/mol)
methoxycarbonyl: COC(=O)c1ccccc1[N+](=O)[O-], COC(=O)c1cc[c]cc1[N+](=O)[O-] + [H], 113.7
formyl: O=Cc1ccccc1[N+](=O)[O-], O=Cc1cc[c]cc1[N+](=O)[O-] + [H], 113.7
benzyl: O=[N+]([O-])c1ccccc1Cc1ccccc1, O=[N+]([O-])c1c[c]ccc1Cc1ccccc1 + [H], 113.8
ethyl: CCc1ccccc1[N+](=O)[O-], CCc1cc[c]cc1[N+](=O)[O-] + [H], 113.8
isopropyl: CC(C)c1ccccc1[N+](=O)[O-], CC(C)c1cc[c]cc1[N+](=O)[O-] + [H], 113.8
hydroxymethyl: O=[N+]([O-])c1ccccc1CO, O=[N+]([O-])c1c[c]ccc1CO + [H], 113.8
methyl: Cc1ccccc1[N+](=O)[O-], Cc1cc[c]cc1[N+](=O)[O-] + [H], 113.8
acetyl: CC(=O)c1ccccc1[N+](=O)[O-], CC(=O)c1cc[c]cc1[N+](=O)[O-] + [H], 113.8
vinyl: C=Cc1ccccc1[N+](=O)[O-], C=Cc1cc[c]cc1[N+](=O)[O-] + [H], 113.8
tert-butyl: CC(C)(C)c1ccccc1[N+](=O)[O-], CC(C)(C)c1cc[c]cc1[N+](=O)[O-] + [H], 113.8
methylsulfonyl: CS(=O)(=O)c1ccccc1[N+](=O)[O-], CS(=O)(=O)c1cc[c]cc1[N+](=O)[O-] + [H], 113.8
trifluoromethyl: O=[N+]([O-])c1ccccc1C(F)(F)F, O=[N+]([O-])c1c[c]ccc1C(F)(F)F + [H], 113.9
bromo: O=[N+]([O-])c1ccccc1Br, O=[N+]([O-])c1c[c]ccc1Br + [H], 114.1
chloro: O=[N+]([O-])c1ccccc1Cl, O=[N+]([O-])c1c[c]ccc1Cl + [H], 114.2
nitro: O=[N+]([O-])c1ccccc1[N+](=O)[O-], O=[N+]([O-])c1c[c]ccc1[N+](=O)[O-] + [H], 114.2
acetamido: CC(=O)Nc1ccccc1[N+](=O)[O-], CC(=O)Nc1cc[c]cc1[N+](=O)[O-] + [H], 114.3
fluoro: O=[N+]([O-])c1ccccc1F, O=[N+]([O-])c1c[c]ccc1F + [H], 114.4
hydroxy: O=[N+]([O-])c1ccccc1O, O=[N+]([O-])c1c[c]ccc1O + [H], 114.5
dimethylamino: CN(C)c1ccccc1[N+](=O)[O-], CN(C)c1cc[c]cc1[N+](=O)[O-] + [H], 114.6
amino: Nc1ccccc1[N+](=O)[O-], Nc1cc[c]cc1[N+](=O)[O-] + [H], 114.6

substituent: molecule, product, bond dissociation enthalpy (kcal/mol)
phenyl: COC(Cc1ccccc1)(OC)c1ccccc1, [CH3] + COC([O])(Cc1ccccc1)c1ccccc1, 82.5
isopropenyl: C=C(C)CC(OC)(OC)c1ccccc1, C=C(C)CC([O])(OC)c1ccccc1 + [CH3], 83.2
H: COC(C)(OC)c1ccccc1, [CH3] + COC(C)([O])c1ccccc1, 83.7
methylthio: COC(CSC)(OC)c1ccccc1, [CH3] + COC([O])(CSC)c1ccccc1, 83.8
fluoromethyl: COC(CCF)(OC)c1ccccc1, [CH3] + COC([O])(CCF)c1ccccc1, 84.3
propargyl: C#CCCC(OC)(OC)c1ccccc1, C#CCCC([O])(OC)c1ccccc1 + [CH3], 84.3

## Oxime formation with NO

substituent: molecule, product, reaction enthalpy (kcal/mol)
nitro: NCC(=O)C[N+](=O)[O-], NCC(C[N+](=O)[O-])=NO + O, -13.6
methylsulfonyl: CS(=O)(=O)CC(=O)CN, CS(=O)(=O)CC(CN)=NO + O, -12.2
trifluoromethyl: NCC(=O)CC(F)(F)F, NCC(CC(F)(F)F)=NO + O, -12.0
methoxycarbonyl: COC(=O)CC(=O)CN, COC(=O)CC(CN)=NO + O, -11.3
cyano: N#CCC(=O)CN, N#CCC(CN)=NO + O, -11.1
dimethylamino: CN(C)CC(=O)CN, CN(C)CC(CN)=NO + O, -10.9
hydroxymethyl: NCC(=O)CCO, NCC(CCO)=NO + O, -10.8
methoxy: COCC(=O)CN, COCC(CN)=NO + O, -10.6
carbamoyl: NCC(=O)CC(N)=O, NCC(CC(N)=O)=NO + O, -10.6
fluoro: NCC(=O)CF, NCC(CF)=NO + O, -10.4
acetamido: CC(=O)NCC(=O)CN, CC(=O)NCC(CN)=NO + O, -10.3
vinyl: C=CCC(=O)CN, C=CCC(CN)=NO + O, -10.3
benzyl: NCC(=O)CCc1ccccc1, NCC(CCc1ccccc1)=NO + O, -10.2
hydroxy: NCC(=O)CO, NCC(CO)=NO + O, -10.1
H: CC(=O)CN, CC(CN)=NO + O, -10.1
ethynyl: C#CCC(=O)CN, C#CCC(CN)=NO + O, -9.9
cyclopropyl: NCC(=O)CC1CC1, NCC(CC1CC1)=NO + O, -9.9
methyl: CCC(=O)CN, CCC(CN)=NO + O, -9.2
propynyl: CC#CCC(=O)CN, CC#CCC(CN)=NO + O, -9.1
aminomethyl: NCCC(=O)CN, NCCC(CN)=NO + O, -9.1